## Computed bond strengths (isolated molecules, 298.15 K, from a machine-learned potential, ±0.5 kcal/mol)

### c1c[nH]c(C2CC2)c1

| bond | radicals formed | bond dissociation enthalpy (kcal/mol) |
| --- | --- | --- |
| C-C | [c]1ccc[nH]1 + [CH]1CC1 | 119.9 |
| C-H | [c]1ccc(C2CC2)[nH]1 + [H] (hydrogen atom) | 119.5 |
| C-H | [c]1cc[nH]c1C1CC1 + [H] (hydrogen atom) | 119.3 |
| C-H | [c]1c[nH]c(C2CC2)c1 + [H] (hydrogen atom) | 119.1 |
| C-H | [CH]1CC1c1ccc[nH]1 + [H] (hydrogen atom) | 108.7 |
| C-H | c1c[nH]c([C]2CC2)c1 + [H] (hydrogen atom) | 95.9 |
| N-H | C1=C[N]C(C2CC2)=C1 + [H] (hydrogen atom) | 88.2 |

### c1cc[nH]c1 (pyrrole)

| bond | radicals formed | bond dissociation enthalpy (kcal/mol) |
| --- | --- | --- |
| C-H | [c]1ccc[nH]1 + [H] (hydrogen atom) | 119.8 |
| C-H | [c]1cc[nH]c1 + [H] (hydrogen atom) | 119.3 |
| N-H | C1=C[N]C=C1 + [H] (hydrogen atom) | 95.1 |

### COc1ccc(C)cc1

| bond | radicals formed | bond dissociation enthalpy (kcal/mol) |
| --- | --- | --- |
| C-H | COc1[c]cc(C)cc1 + [H] (hydrogen atom) | 112.4 |
| C-H | COc1c[c]c(C)cc1 + [H] (hydrogen atom) | 112.2 |
| C-C | COc1cc[c]cc1 + [CH3] (methyl radical) | 103.7 |
| C-O | C[O] (methoxy radical) + Cc1cc[c]cc1 | 101.5 |
| C-H | [CH2]Oc1ccc(C)cc1 + [H] (hydrogen atom) | 97.3 |
| C-H | [CH2]c1ccc(OC)cc1 + [H] (hydrogen atom) | 88.9 |
| C-O | [CH3] (methyl radical) + Cc1ccc([O])cc1 | 63.3 |

### Cc1ccc(CF)cc1

| bond | radicals formed | bond dissociation enthalpy (kcal/mol) |
| --- | --- | --- |
| C-H | Cc1[c]cc(CF)cc1 + [H] (hydrogen atom) | 112.6 |
| C-H | Cc1c[c]c(CF)cc1 + [H] (hydrogen atom) | 112.4 |
| C-C | Cc1cc[c]cc1 + [CH2]F | 103.5 |
| C-C | [CH3] (methyl radical) + FCc1cc[c]cc1 | 103.1 |
| C-F | [CH2]c1ccc(C)cc1 + [F] (fluorine atom) | 98.8 |
| C-H | [CH2]c1ccc(CF)cc1 + [H] (hydrogen atom) | 89.2 |
| C-H | Cc1ccc([CH]F)cc1 + [H] (hydrogen atom) | 87.0 |

### NCc1ccc(F)cc1

| bond | radicals formed | bond dissociation enthalpy (kcal/mol) |
| --- | --- | --- |
| C-F | NCc1cc[c]cc1 + [F] (fluorine atom) | 126.7 |
| C-H | NCc1c[c]c(F)cc1 + [H] (hydrogen atom) | 114.8 |
| C-H | NCc1[c]cc(F)cc1 + [H] (hydrogen atom) | 112.8 |
| N-H | [NH]Cc1ccc(F)cc1 + [H] (hydrogen atom) | 100.1 |
| C-C | [CH2]N + Fc1cc[c]cc1 | 96.0 |
| C-H | N[CH]c1ccc(F)cc1 + [H] (hydrogen atom) | 80.9 |
| C-N | [NH2] (amino radical) + [CH2]c1ccc(F)cc1 | 73.3 |

### NCc1ccc(S)cc1

| bond | radicals formed | bond dissociation enthalpy (kcal/mol) |
| --- | --- | --- |
| C-H | NCc1[c]cc(S)cc1 + [H] (hydrogen atom) | 112.7 |
| C-H | NCc1c[c]c(S)cc1 + [H] (hydrogen atom) | 112.5 |
| N-H | [NH]Cc1ccc(S)cc1 + [H] (hydrogen atom) | 100.1 |
| C-C | [CH2]N + Sc1cc[c]cc1 | 95.9 |
| C-S | NCc1cc[c]cc1 + [SH] (sulfanyl radical) | 87.9 |
| C-H | N[CH]c1ccc(S)cc1 + [H] (hydrogen atom) | 80.0 |
| S-H | NCc1ccc([S])cc1 + [H] (hydrogen atom) | 79.6 |
| C-N | [NH2] (amino radical) + [CH2]c1ccc(S)cc1 | 72.4 |